# Geometry (calculated, isolated molecules, Å, at the energy minimum)

## C=C[C@@H]1CO[C@@]2(C(=O)O)OCC[C@@H]2S[C@@H]1O[C@H](C)F, C12H17FO5S

36
C=C[C@@H]1CO[C@@]2(C(=O)O)OCC[C@@H]2S[C@@H]1O[C@H](C)F
C -2.18 -2.12 0.25
C -1.07 -0.00 0.90
H 1.16 -1.90 3.55
S -0.67 1.72 0.40
H 0.80 1.86 -4.07
C 0.42 2.63 -2.04
H -2.14 -0.34 -0.88
C -1.44 -0.91 -0.27
H -0.79 0.90 -1.82
C -3.41 -2.45 -0.14
C 1.22 0.53 -1.30
H -0.42 3.16 -2.47
H 2.18 -0.50 3.12
C 1.26 -0.81 3.61
O 1.59 0.62 -2.65
H -1.94 0.11 1.54
O 1.01 -0.79 -0.92
O 2.99 2.03 -0.68
C 1.31 1.96 -3.11
F -1.07 -0.49 3.65
H 1.01 3.31 -1.43
C -0.02 1.41 -1.24
O -0.04 -0.64 1.65
H 1.30 -0.51 4.65
C -0.26 -1.39 -1.16
H 1.92 -0.38 0.72
H -3.96 -1.85 -0.85
H -1.64 -2.73 0.96
H 2.24 2.49 -3.24
H 0.14 0.93 2.95
H -0.53 -1.29 -2.21
C 2.36 1.05 -0.40
O 2.57 0.35 0.72
H -0.08 -2.44 -0.97
C 0.08 -0.16 2.95
H -3.90 -3.33 0.25

Rotational constants (GHz): 0.510, 0.304, 0.242

## C=C[C@@H]1CO[C@@]2(C(=O)O)OCC[C@@H]2S[C@H]1O[C@H](C)F, C12H17FO5S

36
C=C[C@@H]1CO[C@@]2(C(=O)O)OCC[C@@H]2S[C@H]1O[C@H](C)F
H 2.54 -0.59 2.01
C 0.76 -1.70 -2.09
O 1.49 0.94 1.16
H 4.70 0.70 1.86
H -3.53 -0.18 2.86
C 0.18 -1.06 -3.37
H 0.40 -2.71 -1.97
C 3.74 1.21 1.81
H 0.92 -0.46 -3.90
H 3.81 2.04 1.10
S 0.16 -1.37 0.67
H -0.44 2.20 1.65
H 3.49 1.60 2.79
C 2.68 0.26 1.34
C -0.81 1.28 1.18
O -1.77 0.71 -1.02
H -1.58 2.58 -0.34
H -0.25 -1.80 -4.03
H -2.87 1.79 1.67
C 0.28 0.26 1.47
F 3.08 -0.28 0.13
H -1.88 -0.96 2.59
O -2.04 -2.57 -2.14
O -3.20 -1.37 -0.67
C -1.16 -0.39 -1.60
C -2.53 -0.11 2.45
C 0.20 -0.78 -1.02
C -2.18 -1.56 -1.50
C -2.15 0.99 1.80
O -0.86 -0.14 -2.95
H 0.82 0.12 -1.02
H -0.04 1.86 -0.79
H -3.09 -0.49 -0.28
H 1.85 -1.70 -2.08
C -1.00 1.66 -0.30
H 0.27 0.02 2.54

Rotational constants (GHz): 0.508, 0.322, 0.246

## C=C[C@@H]1CO[C@]2(C(=O)O)OCC[C@H]2S[C@@H]1O[C@H](C)F, C12H17FO5S

36
C=C[C@@H]1CO[C@]2(C(=O)O)OCC[C@H]2S[C@@H]1O[C@H](C)F
C -0.93 3.05 1.99
C -1.66 -0.82 -0.47
O -1.86 0.45 0.16
H 0.17 1.68 -0.01
H -1.17 3.54 2.93
C -0.44 -2.78 -1.23
C -0.37 -1.64 -0.25
S 1.52 0.03 1.01
H -2.48 -1.48 -0.18
H 2.77 1.41 -3.80
H 1.22 3.13 1.61
C -1.19 0.82 1.32
H 1.74 -1.66 -0.57
H -0.94 -4.29 0.14
O 0.86 -0.12 -1.61
O -0.69 0.17 3.56
H -0.24 -2.53 -2.27
O -1.85 1.97 1.81
H -0.37 -2.05 0.75
H 1.12 0.79 -4.00
F 2.63 -0.95 -2.74
C -0.74 -4.03 -0.89
C 0.24 1.29 1.01
C 1.84 1.20 -3.29
C -1.32 -0.23 2.44
O -1.95 -1.25 2.37
H -1.06 3.76 1.17
H -0.84 -0.52 4.21
H 0.75 2.07 2.96
C 2.08 0.20 -2.20
H 1.44 2.12 -2.87
C 0.47 2.44 1.97
C 0.96 -0.91 -0.44
H -1.74 -0.60 -1.53
H -0.79 -4.82 -1.62
H 2.79 0.54 -1.44

Rotational constants (GHz): 0.500, 0.294, 0.229